Computed geometry (isolated molecules, Å, at the energy minimum):

56
C23H32O
C -2.077 1.672 1.448
H -0.250 4.332 0.200
H -1.187 -0.816 0.513
H -3.234 4.136 0.888
H -1.316 2.214 -0.482
C -1.677 2.730 0.417
H 2.334 0.469 0.993
H -3.596 0.142 1.662
C 0.641 2.763 1.397
C 2.228 -2.393 -2.063
C 3.282 -3.899 -3.539
C 1.218 -2.184 -2.993
C 1.281 -2.047 0.329
H 1.114 0.293 3.781
H 4.079 -3.429 -1.584
C 3.286 -3.252 -2.298
H 1.083 2.283 0.520
H -3.767 2.083 -1.305
H 0.660 -3.955 -0.508
H -2.966 0.318 0.013
C -3.254 0.864 0.921
H 2.218 -0.544 -0.906
H 2.230 1.531 3.228
C -0.894 0.808 1.904
H -0.685 -2.912 -0.057
C 0.318 -3.228 0.228
C 1.619 -1.448 -1.039
H 4.082 -4.583 -3.785
H 0.421 -2.665 -4.957
O -4.365 1.693 0.627
H 0.384 -0.198 -2.464
H -1.240 0.195 2.746
C -0.377 -0.159 0.834
H 0.242 -3.731 1.192
C -4.045 2.625 -0.391
C 0.464 -1.221 -2.097
C 0.234 1.711 2.431
C 0.792 -1.002 1.347
C 2.267 -3.685 -4.476
C 1.918 -0.093 1.834
C -2.909 3.541 0.030
C 1.201 -2.815 -4.223
C -0.552 3.604 0.956
H 0.433 -1.560 2.222
H -0.057 0.397 -0.050
H -0.932 4.173 1.811
H -0.520 -1.560 -1.779
H 2.732 -0.701 2.235
H 2.228 -2.439 0.720
H -4.957 3.184 -0.588
H -0.165 2.254 3.295
H -2.673 4.233 -0.782
H 2.310 -4.213 -5.419
H 1.418 3.401 1.825
C 1.420 0.873 2.905
H -2.442 2.211 2.332

Structure: C[C@H]([C@H]1CC[C@H]2CC[C@@H]3CCOC[C@H]3[C@H]2C1)[C@@H]1Cc2ccccc21